Computed enthalpies of homolysis (gas phase, 298.15 K, ±2 kJ/mol):

CNc1cccnc1F:

bond: radicals formed, enthalpy of homolysis (kJ/mol)
- C-F: CNc1[c]nccc1 + fluorine atom ([F]), 525.4
- C-H: CNc1c[c]cnc1F + hydrogen atom ([H]), 476.9
- C-H: CNc1[c]ccnc1F + hydrogen atom ([H]), 474.1
- C-H: CNc1cc[c]nc1F + hydrogen atom ([H]), 461.5
- C-N: C[NH] + Fc1[c]cccn1, 432.0
- C-H: [CH2]Nc1cccnc1F + hydrogen atom ([H]), 382.9
- N-H: C[N]c1cccnc1F + hydrogen atom ([H]), 382.2
- C-N: methyl radical ([CH3]) + [NH]c1cccnc1F, 305.6

CC(=O)CC1C=CCC=C1:

- C-H: CC(=O)CC1[C]=CCC=C1 + hydrogen atom ([H]), 458.9
- C-H: CC(=O)CC1C=[C]CC=C1 + hydrogen atom ([H]), 458.8
- C-H: [CH2]C(=O)CC1C=CCC=C1 + hydrogen atom ([H]), 403.5
- C-H: CC(=O)[CH]C1C=CCC=C1 + hydrogen atom ([H]), 386.8
- C-C: acetyl radical (C[C]=O) + [CH2]C1C=CCC=C1, 354.6
- C-C: methyl radical ([CH3]) + O=[C]CC1C=CCC=C1, 353.4
- C-H: CC(=O)CC1C=C[CH]C=C1 + hydrogen atom ([H]), 317.2
- C-H: CC(=O)C[C]1C=CCC=C1 + hydrogen atom ([H]), 312.7
- C-C: [CH2]C(C)=O + [CH]1C=CCC=C1, 249.6